A distorted molecule: calculated positions (Å), relaxed positions (Å), forces (kcal/mol/Å, ±0.2) and work on the way back, half of force times distance (kcal/mol); atoms in the order of the SMILES, hydrogens last

# CC(=O)NCNC(=O)[C@@H](N)CC(=O)O

atom x y z x0 y0 z0 Fx Fy Fz work
C1 -2.264 0.175 -2.445 -2.264 0.175 -2.445 3.3 9.5 -36.9 0.0
C2 -1.953 0.479 -1.072 -1.989 0.399 -0.985 -59.7 -129.5 135.6 12.2
O3 -2.345 -0.393 -0.116 -2.345 -0.393 -0.116 30.8 66.7 -77.9 0.0
N4 -1.370 1.563 -0.672 -1.370 1.563 -0.672 28.1 44.0 -18.7 0.0
C5 -1.027 1.887 0.696 -1.027 1.887 0.696 -1.0 -5.4 6.9 0.0
N6 -0.031 1.018 1.266 -0.031 1.018 1.266 -2.0 1.4 -1.1 0.0
C7 1.203 0.937 0.728 1.203 0.937 0.728 0.0 -0.7 0.2 0.0
O8 1.614 1.707 -0.126 1.614 1.707 -0.126 -0.2 0.7 -1.0 0.0
C9 2.023 -0.276 1.172 2.023 -0.276 1.172 0.1 -0.4 0.7 0.0
N10 1.496 -0.886 2.388 1.496 -0.886 2.388 0.2 0.7 -0.1 0.0
C11 2.091 -1.234 -0.041 2.091 -1.234 -0.041 0.3 0.8 -0.5 0.0
C12 0.714 -1.490 -0.603 0.714 -1.490 -0.603 -2.6 -2.4 4.4 0.0
O13 0.359 -1.181 -1.710 0.359 -1.181 -1.710 0.2 1.2 -3.0 0.0
O14 -0.115 -2.045 0.304 -0.115 -2.045 0.304 5.0 0.0 -1.3 0.0
H15 -2.212 -0.888 -2.652 -2.212 -0.888 -2.652 1.3 1.6 5.3 0.0
H16 -1.557 0.702 -3.081 -1.557 0.702 -3.081 -1.8 -0.8 -9.0 0.0
H17 -3.270 0.533 -2.661 -3.270 0.533 -2.661 -0.1 0.4 -0.8 0.0
H18 -0.862 2.038 -1.398 -0.862 2.038 -1.398 3.3 10.3 2.7 0.0
H19 -1.920 1.811 1.310 -1.920 1.811 1.310 0.1 -0.5 -1.6 0.0
H20 -0.665 2.912 0.699 -0.665 2.912 0.699 0.2 -0.5 -2.0 0.0
H21 -0.292 0.310 1.932 -0.292 0.310 1.932 -0.9 -0.3 -1.0 0.0
H22 3.029 0.094 1.360 3.029 0.094 1.360 -0.1 0.0 -0.1 0.0
H23 0.948 -1.707 2.173 0.948 -1.707 2.173 -0.4 -0.2 -0.3 0.0
H24 2.244 -1.156 3.008 2.244 -1.156 3.008 0.1 0.1 0.0 0.0
H25 2.543 -2.173 0.279 2.543 -2.173 0.279 0.1 -0.1 0.1 0.0
H26 2.685 -0.790 -0.834 2.685 -0.790 -0.834 -0.1 -0.2 0.2 0.0
H27 -1.028 -1.869 0.009 -1.028 -1.869 0.009 -4.3 3.7 -0.9 0.0

Sum of the work: 12.2 kcal/mol. Energy above the relaxed shape: 13.1 kcal/mol